**Computed proton affinities (isolated molecules, 298.15 K, ±0.6 kcal/mol)**

**COC(=O)c1cccc(S(=O)(=O)NCC2CC2)c1**

| ion formed | atom | proton affinity (kcal/mol) |
| --- | --- | --- |
| COC(=[OH+])c1cccc(S(=O)(=O)NCC2CC2)c1 | O | 200.0 |
| COC(=O)c1cccc(S(=O)(=[OH+])NCC2CC2)c1 | O | 199.8 |
| C[OH+]C(=O)c1cccc(S(=O)(=O)NCC2CC2)c1 | O | 178.1 |

**O=C(Nc1cccnc1)C1CCCC1**

| ion formed | atom | proton affinity (kcal/mol) |
| --- | --- | --- |
| O=C(Nc1ccc[nH+]c1)C1CCCC1 | N | 228.7 |
| [OH+]=C(Nc1cccnc1)C1CCCC1 | O | 212.3 |